Relaxed molecules: computed positions (Å); atoms in the order of the SMILES, hydrogens last

**N#CC/C=C/[C@@H]1C[C@@H]1CC#N**

Bonds of each atom but hydrogen, with their lengths:
N1: C2 1.155
C2: N1 1.155, C3 1.462
C3: C2 1.462, C4 1.504, H12 1.092, H13 1.092
C4: C3 1.504, C5 1.332, H14 1.084
C5: C4 1.332, C6 1.473, H15 1.085
C6: C5 1.473, C7 1.510, C8 1.513, H16 1.081
C7: C6 1.510, C8 1.496, H17 1.079, H18 1.081
C8: C6 1.513, C7 1.496, C9 1.511, H19 1.081
C9: C8 1.511, C10 1.465, H20 1.090, H21 1.090
C10: C9 1.465, N11 1.156
N11: C10 1.156

Angles: N1–C2–C3 178°, C2–C3–C4 113°, C3–C4–C5 125°, C4–C5–C6 124°, C5–C6–C7 119°, C5–C6–C8 120°, C7–C6–C8 59°, C6–C7–C8 60°, C6–C8–C7 60°, C6–C8–C9 120°, C7–C8–C9 120°, C8–C9–C10 111°, C9–C10–N11 178°

C4=C5 E: C3 and C6 on opposite sides

atom x y z
N1 -3.625 -0.311 0.890
C2 -2.893 -1.188 0.717
C3 -1.930 -2.267 0.502
C4 -0.509 -1.778 0.446
C5 -0.138 -0.503 0.551
C6 1.262 -0.050 0.474
C7 1.655 1.261 1.113
C8 1.632 1.144 -0.378
C9 0.577 1.868 -1.182
C10 0.234 1.128 -2.399
N11 -0.012 0.524 -3.353
H12 -2.053 -2.998 1.304
H13 -2.190 -2.776 -0.428
H14 0.238 -2.550 0.298
H15 -0.902 0.252 0.701
H16 2.000 -0.840 0.499
H17 2.611 1.323 1.609
H18 0.860 1.827 1.579
H19 2.589 1.068 -0.874
H20 -0.334 2.008 -0.601
H21 0.930 2.859 -1.467

**Nc1ccc(/C=C\S)cc1**

Bonds of each atom but hydrogen, with their lengths:
N1: C2 1.395, H11 1.006, H12 1.006
C2: N1 1.395, C3 1.395, C10 1.396
C3: C2 1.395, C4 1.387, H13 1.082
C4: C3 1.387, C5 1.400, H14 1.080
C5: C4 1.400, C6 1.461, C9 1.400
C6: C5 1.461, C7 1.342, H15 1.084
C7: C6 1.342, S8 1.756, H16 1.079
S8: C7 1.756, H17 1.336
C9: C5 1.400, C10 1.385, H18 1.083
C10: C2 1.396, C9 1.385, H19 1.084

Angles: N1–C2–C3 121°, N1–C2–C10 121°, C3–C2–C10 118°, C2–C3–C4 121°, C3–C4–C5 121°, C4–C5–C6 124°, C4–C5–C9 117°, C6–C5–C9 118°, C5–C6–C7 130°, C6–C7–S8 127°, C5–C9–C10 122°, C2–C10–C9 120°

C6=C7 Z: C5 and S8 on the same side

atom x y z
N1 -2.322 1.930 1.849
C2 -1.360 1.272 1.082
C3 -1.052 -0.068 1.320
C4 -0.059 -0.708 0.594
C5 0.666 -0.035 -0.396
C6 1.719 -0.645 -1.205
C7 1.952 -1.938 -1.480
S8 1.010 -3.312 -0.924
C9 0.363 1.316 -0.606
C10 -0.631 1.960 0.111
H11 -2.736 2.728 1.397
H12 -3.026 1.326 2.239
H13 -1.588 -0.610 2.088
H14 0.166 -1.737 0.832
H15 2.397 0.056 -1.679
H16 2.788 -2.194 -2.112
H17 1.637 -4.214 -1.684
H18 0.918 1.869 -1.353
H19 -0.841 3.007 -0.074

**C=C[C@H](C[C@H](C=C)C(=O)OC)c1cccs1**

Bonds of each atom but hydrogen, with their lengths:
C1: C2 1.332, H17 1.080, H18 1.080
C2: C1 1.332, C3 1.508, H19 1.084
C3: C2 1.508, C4 1.528, C12 1.505, H20 1.094
C4: C3 1.528, C5 1.539, H21 1.093, H22 1.092
C5: C4 1.539, C6 1.499, C8 1.511, H23 1.091
C6: C5 1.499, C7 1.332, H24 1.084
C7: C6 1.332, H25 1.081, H26 1.081
C8: C5 1.511, O9 1.204, O10 1.343
O9: C8 1.204
O10: C8 1.343, C11 1.432
C11: O10 1.432, H27 1.083, H28 1.087, H29 1.086
C12: C3 1.505, C13 1.367, S16 1.724
C13: C12 1.367, C14 1.422, H30 1.080
C14: C13 1.422, C15 1.364, H31 1.079
C15: C14 1.364, S16 1.714, H32 1.076
S16: C12 1.724, C15 1.714

Angles: C1–C2–C3 126°, C2–C3–C4 113°, C2–C3–C12 110°, C4–C3–C12 112°, C3–C4–C5 113°, C4–C5–C6 112°, C4–C5–C8 107°, C6–C5–C8 110°, C5–C6–C7 124°, C5–C8–O9 125°, C5–C8–O10 111°, O9–C8–O10 124°, C8–O10–C11 114°, C3–C12–C13 128°, C3–C12–S16 121°, C13–C12–S16 111°, C12–C13–C14 113°, C13–C14–C15 112°, C14–C15–S16 112°, C12–S16–C15 92°

C3 [C@H]: H20, C4, C12 anticlockwise seen from C2
C5 [C@H]: H23, C6, C8 anticlockwise seen from C4

atom x y z
C1 -0.449 0.815 3.530
C2 -0.592 -0.339 2.881
C3 -0.180 -0.621 1.458
C4 0.508 0.567 0.787
C5 1.004 0.248 -0.635
C6 2.080 -0.795 -0.628
C7 1.956 -1.990 -1.204
C8 1.534 1.539 -1.215
O9 2.628 1.994 -1.003
O10 0.606 2.157 -1.963
C11 1.017 3.426 -2.485
C12 -1.361 -1.110 0.664
C13 -1.531 -2.331 0.073
C14 -2.767 -2.450 -0.621
C15 -3.515 -1.312 -0.545
S16 -2.727 -0.099 0.374
H17 -0.787 0.916 4.551
H18 0.003 1.684 3.074
H19 -1.061 -1.174 3.389
H20 0.526 -1.457 1.477
H21 -0.187 1.409 0.737
H22 1.362 0.882 1.390
H23 0.160 -0.085 -1.241
H24 2.997 -0.526 -0.116
H25 2.760 -2.712 -1.170
H26 1.051 -2.269 -1.726
H27 0.163 3.805 -3.033
H28 1.284 4.098 -1.674
H29 1.874 3.303 -3.141
H30 -0.788 -3.113 0.134
H31 -3.084 -3.337 -1.148
H32 -4.485 -1.122 -0.971

**C#CC[C@@H](OC(C)=O)c1ccc(C(F)(F)F)cc1**

Bonds of each atom but hydrogen, with their lengths:
C1: C2 1.204, H19 1.062
C2: C1 1.204, C3 1.459
C3: C2 1.459, C4 1.527, H20 1.090, H21 1.091
C4: C3 1.527, O5 1.438, C9 1.505, H22 1.089
O5: C4 1.438, C6 1.354
C6: O5 1.354, C7 1.497, O8 1.202
C7: C6 1.497, H23 1.089, H24 1.084, H25 1.087
O8: C6 1.202
C9: C4 1.505, C10 1.397, C18 1.387
C10: C9 1.397, C11 1.385, H26 1.081
C11: C10 1.385, C12 1.392, H27 1.081
C12: C11 1.392, C13 1.499, C17 1.388
C13: C12 1.499, F14 1.334, F15 1.340, F16 1.342
F14: C13 1.334
F15: C13 1.340
F16: C13 1.342
C17: C12 1.388, C18 1.391, H28 1.078
C18: C9 1.387, C17 1.391, H29 1.082

Angles: C1–C2–C3 178°, C2–C3–C4 112°, C3–C4–O5 105°, C3–C4–C9 113°, O5–C4–C9 111°, C4–O5–C6 115°, O5–C6–C7 111°, O5–C6–O8 123°, C7–C6–O8 126°, C4–C9–C10 120°, C4–C9–C18 120°, C10–C9–C18 119°, C9–C10–C11 120°, C10–C11–C12 120°, C11–C12–C13 119°, C11–C12–C17 121°, C13–C12–C17 121°, C12–C13–F14 113°, C12–C13–F15 112°, C12–C13–F16 112°, F14–C13–F15 107°, F14–C13–F16 107°, F15–C13–F16 107°, C12–C17–C18 119°, C9–C18–C17 121°

C4 [C@@H]: H22, O5, C9 clockwise seen from C3

atom x y z
C1 -3.166 2.385 -0.580
C2 -1.965 2.463 -0.603
C3 -0.507 2.516 -0.640
C4 0.092 1.182 -1.080
O5 1.511 1.412 -1.127
C6 2.211 0.532 -1.881
C7 3.680 0.806 -1.795
O8 1.695 -0.347 -2.519
C9 -0.235 0.058 -0.134
C10 0.353 0.015 1.133
C11 0.023 -0.994 2.022
C12 -0.902 -1.966 1.650
C13 -1.232 -3.052 2.629
F14 -2.228 -3.834 2.208
F15 -1.596 -2.549 3.817
F16 -0.176 -3.847 2.859
C17 -1.490 -1.935 0.393
C18 -1.149 -0.921 -0.496
H19 -4.226 2.325 -0.551
H20 -0.118 2.775 0.345
H21 -0.180 3.289 -1.337
H22 -0.257 0.927 -2.080
H23 4.034 0.517 -0.806
H24 4.199 0.227 -2.550
H25 3.876 1.868 -1.920
H26 1.074 0.770 1.415
H27 0.477 -1.028 3.002
H28 -2.201 -2.694 0.109
H29 -1.595 -0.897 -1.481